Calculated conformers (gas phase, atoms numbered as in the SMILES, hydrogens last, from a machine-learned potential, ±0.4 kJ/mol)

C1CNCC[C@@H]2OCCC[C@@H]2C1

conformer: shape | relative energy (kJ/mol)
1: C5 on C6 equatorial; C12 on C11 axial | 0.0
2: differs in other angles | 15.2
3: C5 on C6 axial; C12 on C11 equatorial | 18.2
4: differs in other angles | 20.1
5: differs in other angles | 24.5

CC(C)(C)[C@@]1(C)c2conc2C[C@@H]1[C@@H](S)c1ccc(Cl)nc1

1: C1-C2-C5-C6 -65°; C12-C13-C14-S15 -57°; C13-C14-S15-H40 45°; C13-C14-C16-C17 -101° | 0.0
2: C1-C2-C5-C6 176°; C12-C13-C14-S15 -51°; C13-C14-S15-H40 -180°; C13-C14-C16-C17 83° | 0.6
3: C1-C2-C5-C6 -56°; C12-C13-C14-S15 53°; C13-C14-S15-H40 161°; C13-C14-C16-C17 -50° | 1.9
4: C1-C2-C5-C6 -63°; C12-C13-C14-S15 -53°; C13-C14-S15-H40 85°; C13-C14-C16-C17 -13° | 4.2
5: C1-C2-C5-C6 -176°; C12-C13-C14-S15 51°; C13-C14-S15-H40 74°; C13-C14-C16-C17 -48° | 6.2

CC(C)(C)[C@@]1(C)c2conc2C[C@@H]1[C@H](S)c1ccc(Cl)nc1

1: C1-C2-C5-C6 -50°; C12-C13-C14-S15 92°; C13-C14-S15-H40 -176°; C13-C14-C16-C17 71° | 0.0
2: C1-C2-C5-C6 -65°; C12-C13-C14-S15 61°; C13-C14-S15-H40 52°; C13-C14-C16-C17 49° | 1.7
3: C1-C2-C5-C6 -178°; C12-C13-C14-S15 168°; C13-C14-S15-H40 -158°; C13-C14-C16-C17 56° | 2.4
4: C1-C2-C5-C6 -58°; C12-C13-C14-S15 169°; C13-C14-S15-H40 -157°; C13-C14-C16-C17 -124° | 4.5

COC(=O)[C@@]12CCOCC[C@@H]1CCOC2

1: C1-O2-C3-O4 0°; O2-C3-C5-C6 180°; C3 on C5 equatorial; C6 on C5 axial; C10 on C11 equatorial | 0.0
2: C1-O2-C3-O4 0°; O2-C3-C5-C6 11°; C3 on C5 equatorial; C6 on C5 axial; C10 on C11 equatorial | 1.9
3: C1-O2-C3-O4 -1°; O2-C3-C5-C6 77°; C3 on C5 axial; C6 on C5 equatorial; C10 on C11 axial | 2.2
4: C1-O2-C3-O4 8°; O2-C3-C5-C6 41°; C3 on C5 equatorial; C6 on C5 axial; C10 on C11 equatorial | 5.5
5: C1-O2-C3-O4 -2°; O2-C3-C5-C6 80°; C3 on C5 axial; C6 on C5 equatorial; C10 on C11 axial | 9.5

COC(=O)[C@@]12CCOCC[C@H]1CCOC2

1: C1-O2-C3-O4 -2°; O2-C3-C5-C6 48°; C3 on C5 axial; C6 on C5 equatorial; C10 on C11 equatorial | 0.0
2: C1-O2-C3-O4 -2°; O2-C3-C5-C6 56°; C3 on C5 axial; C6 on C5 equatorial; C10 on C11 equatorial | 3.8
3: C1-O2-C3-O4 1°; O2-C3-C5-C6 -166°; C3 on C5 axial; C6 on C5 equatorial; C10 on C11 equatorial | 8.1

NCc1cccc(CCc2ccnnc2)c1

1: H17-N1-C2-C3 -62°; N1-C2-C3-C4 -68°; C6-C7-C8-C9 86°; C7-C8-C9-C10 61°; C8-C9-C10-C11 89° | 0.0
2: H17-N1-C2-C3 61°; N1-C2-C3-C4 93°; C6-C7-C8-C9 -82°; C7-C8-C9-C10 -59°; C8-C9-C10-C11 94° | 2.7
3: H17-N1-C2-C3 -66°; N1-C2-C3-C4 139°; C6-C7-C8-C9 98°; C7-C8-C9-C10 -64°; C8-C9-C10-C11 89° | 4.7
4: H17-N1-C2-C3 59°; N1-C2-C3-C4 92°; C6-C7-C8-C9 81°; C7-C8-C9-C10 62°; C8-C9-C10-C11 -92° | 5.0
5: H17-N1-C2-C3 59°; N1-C2-C3-C4 -85°; C6-C7-C8-C9 98°; C7-C8-C9-C10 -63°; C8-C9-C10-C11 90° | 6.2